**Computed geometry (isolated molecules, Å, at the energy minimum)**

**CC(C)(C)[C@@H](N[C@H]1CCNS1)c1cccnc1, C13H21N3S**

Rotational constants (GHz): 0.566, 0.307, 0.239

38
CC(C)(C)[C@@H](N[C@H]1CCNS1)c1cccnc1 C13H21N3S
H -1.5319 3.1820 -1.0250
H -2.2620 2.8986 1.3502
H 1.2988 -1.7563 0.0436
H 0.1410 2.8283 -0.6092
C -1.3111 1.3879 0.1437
H -0.8138 -0.4773 1.0407
H 2.0053 1.2198 -0.8220
H 0.3052 0.0397 -1.6101
H -0.6840 1.9060 -1.8815
N 0.4229 -3.5593 -2.7295
C 2.0670 1.1163 0.2539
H 0.0553 -3.7699 -0.0336
H 4.1906 1.5676 2.8425
N 2.2878 0.8094 3.0183
N -0.1528 -0.5270 -0.9093
H -1.8410 1.4428 2.2517
H -2.5707 0.2941 -1.2480
H -1.2842 -2.6064 0.0195
H -3.3832 1.6296 -0.4141
C 3.2949 1.3040 2.2954
C -2.6591 0.8218 -0.3013
H 4.0844 1.8612 0.3784
S 1.3998 -2.1945 -2.3327
C -0.4277 -2.9461 -0.5631
H -0.5843 2.6017 1.8062
H -1.4188 -2.6293 -2.4536
C 1.1760 0.4778 2.3594
C -0.8062 2.3770 -0.9053
C -0.3222 0.2080 0.3406
H 0.9074 -4.3802 -2.3824
H -1.3676 -4.3395 -1.9752
H 0.3739 0.0701 2.9655
C 0.5550 -1.7935 -0.7574
C 3.2336 1.4702 0.9173
C -1.5034 2.1243 1.4684
C -0.8190 -3.3990 -1.9688
C 0.9920 0.6159 0.9836
H -3.0482 0.1245 0.4435

**NC[C@@H](Cc1ccc(F)cc1)c1ccncc1, C14H15FN2**

Rotational constants (GHz): 0.717, 0.311, 0.248

32
NC[C@@H](Cc1ccc(F)cc1)c1ccncc1 C14H15FN2
C 0.9005 -0.6351 -0.8627
H 0.3362 -1.6151 1.6434
H 2.2349 2.9533 2.8242
F -0.0928 3.6855 3.6602
C -2.7543 -1.6248 -0.5426
C 1.6319 2.0007 0.9775
H -1.9527 2.9915 2.0107
C 0.1232 3.0224 2.5108
C -0.4079 -1.1529 -0.3200
C -1.7609 -2.0398 1.4561
C 0.8206 0.8792 -1.1218
H 1.6696 -0.8171 -0.1081
N -2.8718 -2.0556 0.7170
H -1.8641 -2.3897 2.4752
C 1.4196 2.6825 2.1701
C -0.9561 2.7074 1.7073
H 1.8266 -3.2823 -2.6694
H 2.2766 -0.9767 -2.4605
C -0.7203 2.0262 0.5179
H 0.6025 -3.2158 -1.6031
H -1.5542 -0.8306 -2.1256
H -1.5567 1.7681 -0.1181
C 1.3172 -1.3760 -2.1289
N 1.4908 -2.7967 -1.8489
H 0.0282 1.0786 -1.8465
H -3.6598 -1.6410 -1.1357
H 0.5906 -1.1662 -2.9248
H 1.7598 1.2017 -1.5766
C 0.5712 1.6651 0.1360
C -1.5656 -1.1706 -1.0981
H 2.6418 1.7300 0.6962
C -0.5246 -1.6062 0.9887